Electron affinities of radicals, computed (gas phase, 298.15 K, ±0.5 kcal/mol)

radical	anion	electron affinity (kcal/mol)
C=CCCC[CH]C(=O)O	C=CCCC[CH-]C(=O)O	41.2
C=CCCCCC([O])=O	C=CCCCCC(=O)[O-]	79.2
N[N]c1nn[nH]c1S	N[N-]c1nn[nH]c1S	26.6
NNc1nn[nH]c1[S]	NNc1nn[nH]c1[S-]	58.9
O=Cc1ccnc([S])c1	O=Cc1ccnc([S-])c1	69.0
[O]N=Cc1nn[nH]n1	[O-]N=Cc1nn[nH]n1	48.4
ON=CC1=N[N]N=N1	ON=Cc1nn[n-]n1	103.5
[O]c1nnco1	[O-]c1nnco1	72.1